**Calculated reaction thermochemistry (gas phase, 298.15 K, ±2 to 6 kJ/mol)**

{"reaction": "CC(=O)NC(O)Cc1cn(C#N)nn1 ⇌ CC(=O)NC=Cc1cn(C#N)nn1 + O", "type": "loss of water", "heat_of_reaction_kj_per_mol": 33, "delta_g_kj_per_mol": -14}
{"reaction": "CC(=O)NC(O)Cc1cn(C#N)nn1 + O ⇌ CC(=O)O + N#Cn1cc(CC(N)O)nn1", "type": "hydrolysis of the C(=O)-N bond", "heat_of_reaction_kj_per_mol": 24, "delta_g_kj_per_mol": 18}
{"reaction": "CC(=O)NC(O)Cc1cn(C#N)nn1 + C ⇌ CC + N#Cn1cc(CC(O)NC=O)nn1", "type": "exchange of groups with methane", "heat_of_reaction_kj_per_mol": 36, "delta_g_kj_per_mol": 36}
{"reaction": "CC(=O)NC(O)Cc1cn(C#N)nn1 + O[N+](=O)[O-] ⇌ CC(=O)NC(O)Cc1nnn(C#N)c1[N+](=O)[O-] + O", "type": "nitration of the aromatic ring with nitric acid", "heat_of_reaction_kj_per_mol": -69, "delta_g_kj_per_mol": -61}
{"reaction": "C#CC(=O)CCC(=O)Br + O ⇌ C#CC(O)(O)CCC(=O)Br", "type": "hydration of the carbonyl group", "heat_of_reaction_kj_per_mol": -19, "delta_g_kj_per_mol": 31}
{"reaction": "C#CC(=O)CCC(=O)Br + C ⇌ C#CC(C)=O + CCC(=O)Br", "type": "exchange of groups with methane", "heat_of_reaction_kj_per_mol": 9, "delta_g_kj_per_mol": -3}
{"reaction": "C#CC(=O)CCC(=O)Br + CO ⇌ C#CC(O)(CCC(=O)Br)OC", "type": "addition of methanol to the carbonyl group", "heat_of_reaction_kj_per_mol": -36, "delta_g_kj_per_mol": 21}
{"reaction": "C#CC(=O)CCC(=O)Br + ClCl ⇌ C#CC(=O)CC(Cl)C(=O)Br + Cl", "type": "chlorination of a saturated carbon", "heat_of_reaction_kj_per_mol": -100, "delta_g_kj_per_mol": -98}
{"reaction": "CN1CCC(C#N)C1 + ClCl ⇌ CN1CC(Cl)C(C#N)C1 + Cl", "type": "chlorination of a saturated carbon", "heat_of_reaction_kj_per_mol": -117, "delta_g_kj_per_mol": -115}
{"reaction": "CN1CCC(C#N)C1 + ClCl ⇌ CN1CC(C#N)CC1Cl + Cl", "type": "chlorination of a saturated carbon", "heat_of_reaction_kj_per_mol": -150, "delta_g_kj_per_mol": -148}
{"reaction": "CN1CCC(C#N)C1 + O ⇌ CN1CCC(C(N)=O)C1", "type": "addition of water to the C≡N bond", "heat_of_reaction_kj_per_mol": -81, "delta_g_kj_per_mol": -32}
{"reaction": "CN1CCC(C#N)C1 + C ⇌ C#N + CC1CCN(C)C1", "type": "exchange of groups with methane", "heat_of_reaction_kj_per_mol": 40, "delta_g_kj_per_mol": 39}
{"reaction": "CC#CCN(C)C=CC1CCC1 + BrBr ⇌ CC#CCN(C)C(Br)C(Br)C1CCC1", "type": "addition of bromine to the C=C bond", "heat_of_reaction_kj_per_mol": -125, "delta_g_kj_per_mol": -75}
{"reaction": "CC#CCN(C)C=CC1CCC1 + Cl ⇌ CC#CCN(C)CC(Cl)C1CCC1", "type": "addition of hydrogen chloride to the C=C bond", "heat_of_reaction_kj_per_mol": -48, "delta_g_kj_per_mol": -1}
{"reaction": "CC#CCN(C)C=CC1CCC1 + [H][H] ⇌ CC#CCN(C)CCC1CCC1", "type": "hydrogenation of the C=C bond", "heat_of_reaction_kj_per_mol": -100, "delta_g_kj_per_mol": -62}
{"reaction": "CC#CCN(C)C=CC1CCC1 + Br ⇌ CC#CCN(C)CC(Br)C1CCC1", "type": "addition of hydrogen bromide to the C=C bond", "heat_of_reaction_kj_per_mol": -54, "delta_g_kj_per_mol": -6}
{"reaction": "C1CCc2nsnc2C1 + ClCl ⇌ ClC1CCCc2nsnc21 + Cl", "type": "chlorination of a saturated carbon", "heat_of_reaction_kj_per_mol": -120, "delta_g_kj_per_mol": -119}
{"reaction": "C1CCc2nsnc2C1 + ClCl ⇌ ClC1CCc2nsnc2C1 + Cl", "type": "chlorination of a saturated carbon", "heat_of_reaction_kj_per_mol": -129, "delta_g_kj_per_mol": -128}
{"reaction": "COc1c(C(C)=O)cccc1C1CC1 + NO ⇌ COc1c(C(C)=NO)cccc1C1CC1 + O", "type": "oxime formation", "heat_of_reaction_kj_per_mol": -47, "delta_g_kj_per_mol": -42}
{"reaction": "COc1c(C(C)=O)cccc1C1CC1 + C#N ⇌ COc1c(C2CC2)cccc1C(C)(O)C#N", "type": "addition of hydrogen cyanide to the carbonyl group", "heat_of_reaction_kj_per_mol": -48, "delta_g_kj_per_mol": 3}
{"reaction": "COc1c(C(C)=O)cccc1C1CC1 + C ⇌ CC + COc1c(C=O)cccc1C1CC1", "type": "exchange of groups with methane", "heat_of_reaction_kj_per_mol": 31, "delta_g_kj_per_mol": 27}
{"reaction": "COc1c(C(C)=O)cccc1C1CC1 + [H][H] ⇌ COc1c(C(C)=O)cccc1C(C)C", "type": "opening of the three-membered ring with hydrogen", "heat_of_reaction_kj_per_mol": -152, "delta_g_kj_per_mol": -119}
{"reaction": "C=Cc1nccnc1CC1Cc2cc(SC)nc(SCCN)c2C1 + Cl ⇌ CSc1cc2c(c(SCCN)n1)CC(Cc1nccnc1C(C)Cl)C2", "type": "addition of hydrogen chloride to the C=C bond", "heat_of_reaction_kj_per_mol": -55, "delta_g_kj_per_mol": -10}
{"reaction": "C=Cc1nccnc1CC1Cc2cc(SC)nc(SCCN)c2C1 + ClCl ⇌ C=Cc1nccnc1CC1Cc2cc(SC)nc(SCC(N)Cl)c2C1 + Cl", "type": "chlorination of a saturated carbon", "heat_of_reaction_kj_per_mol": -142, "delta_g_kj_per_mol": -139}
{"reaction": "C=Cc1nccnc1CC1Cc2cc(SC)nc(SCCN)c2C1 + ClCl ⇌ C=Cc1nccnc1CC1Cc2cc(SC)nc(SC(Cl)CN)c2C1 + Cl", "type": "chlorination of a saturated carbon", "heat_of_reaction_kj_per_mol": -116, "delta_g_kj_per_mol": -114}
{"reaction": "C=Cc1nccnc1CC1Cc2cc(SC)nc(SCCN)c2C1 + C=CC=C ⇌ CSc1cc2c(c(SCCN)n1)CC(Cc1nccnc1C1CC=CCC1)C2", "type": "Diels-Alder reaction with 1,3-butadiene", "heat_of_reaction_kj_per_mol": -161, "delta_g_kj_per_mol": -100}
{"reaction": "C=CCC(C#N)c1ccccc1 + ClCl ⇌ C=CCC(Cl)(C#N)c1ccccc1 + Cl", "type": "chlorination of a saturated carbon", "heat_of_reaction_kj_per_mol": -105, "delta_g_kj_per_mol": -101}
{"reaction": "C=CCC(C#N)c1ccccc1 + O ⇌ CC(O)CC(C#N)c1ccccc1", "type": "addition of water to the C=C bond", "heat_of_reaction_kj_per_mol": -58, "delta_g_kj_per_mol": -10}
{"reaction": "C=CCC(C#N)c1ccccc1 + C ⇌ C#N + C=CCC(C)c1ccccc1", "type": "exchange of groups with methane", "heat_of_reaction_kj_per_mol": 36, "delta_g_kj_per_mol": 35}
{"reaction": "C=CCC(C#N)c1ccccc1 + Br ⇌ CC(Br)CC(C#N)c1ccccc1", "type": "addition of hydrogen bromide to the C=C bond", "heat_of_reaction_kj_per_mol": -86, "delta_g_kj_per_mol": -38}
{"reaction": "CC(=O)CC(O)(C#N)CCl + CO ⇌ COC(C)(O)CC(O)(C#N)CCl", "type": "addition of methanol to the carbonyl group", "heat_of_reaction_kj_per_mol": -43, "delta_g_kj_per_mol": 16}
{"reaction": "CC(=O)CC(O)(C#N)CCl + CN ⇌ CN=C(C)CC(O)(C#N)CCl + O", "type": "imine formation with methylamine", "heat_of_reaction_kj_per_mol": -14, "delta_g_kj_per_mol": -10}
{"reaction": "CC(=O)CC(O)(C#N)CCl + ClCl ⇌ N#CC(O)(CCl)CC(=O)CCl + Cl", "type": "chlorination of a saturated carbon", "heat_of_reaction_kj_per_mol": -100, "delta_g_kj_per_mol": -97}
{"reaction": "CC(=O)CC(O)(C#N)CCl + O ⇌ CC(=O)CC(O)(CCl)C(N)=O", "type": "addition of water to the C≡N bond", "heat_of_reaction_kj_per_mol": -104, "delta_g_kj_per_mol": -56}
{"reaction": "CC(=O)Oc1ncccc1N + O[N+](=O)[O-] ⇌ CC(=O)Oc1nccc([N+](=O)[O-])c1N + O", "type": "nitration of the aromatic ring with nitric acid", "heat_of_reaction_kj_per_mol": -124, "delta_g_kj_per_mol": -119}
{"reaction": "CC(=O)Oc1ncccc1N + O ⇌ CC(=O)O + Nc1cccnc1O", "type": "hydrolysis of the C(=O)-O bond", "heat_of_reaction_kj_per_mol": -29, "delta_g_kj_per_mol": -34}
{"reaction": "CC(=O)Oc1ncccc1N + ClCl ⇌ CC(=O)Oc1nccc(Cl)c1N + Cl", "type": "chlorination of the aromatic ring", "heat_of_reaction_kj_per_mol": -125, "delta_g_kj_per_mol": -122}
{"reaction": "CC(=O)Oc1ncccc1N + C ⇌ CC + Nc1cccnc1OC=O", "type": "exchange of groups with methane", "heat_of_reaction_kj_per_mol": 38, "delta_g_kj_per_mol": 35}
{"reaction": "C=Cc1cnccc1NC(C)=O + BrBr ⇌ CC(=O)Nc1ccncc1C(Br)CBr", "type": "addition of bromine to the C=C bond", "heat_of_reaction_kj_per_mol": -113, "delta_g_kj_per_mol": -64}
{"reaction": "C=Cc1cnccc1NC(C)=O + Cl ⇌ CC(=O)Nc1ccncc1C(C)Cl", "type": "addition of hydrogen chloride to the C=C bond", "heat_of_reaction_kj_per_mol": -66, "delta_g_kj_per_mol": -20}
{"reaction": "C=Cc1cnccc1NC(C)=O + O ⇌ CC(=O)Nc1ccncc1C(C)O", "type": "addition of water to the C=C bond", "heat_of_reaction_kj_per_mol": -56, "delta_g_kj_per_mol": -7}
{"reaction": "C=Cc1cnccc1NC(C)=O + Br ⇌ CC(=O)Nc1ccncc1CCBr", "type": "addition of hydrogen bromide to the C=C bond", "heat_of_reaction_kj_per_mol": -68, "delta_g_kj_per_mol": -21}
{"reaction": "NC(=O)CSCCl + O ⇌ NC(=O)CSCO + Cl", "type": "exchange of chlorine for hydroxyl", "heat_of_reaction_kj_per_mol": 5, "delta_g_kj_per_mol": 9}
{"reaction": "NC(=O)CSCCl + ClCl ⇌ NC(=O)CSC(Cl)Cl + Cl", "type": "chlorination of a saturated carbon", "heat_of_reaction_kj_per_mol": -102, "delta_g_kj_per_mol": -99}
{"reaction": "NC(=O)CSCCl + ClCl ⇌ NC(=O)C(Cl)SCCl + Cl", "type": "chlorination of a saturated carbon", "heat_of_reaction_kj_per_mol": -109, "delta_g_kj_per_mol": -106}
{"reaction": "NC(=O)CSCCl + O ⇌ N + O=C(O)CSCCl", "type": "hydrolysis of the C(=O)-N bond", "heat_of_reaction_kj_per_mol": 8, "delta_g_kj_per_mol": 9}